**Proton affinities (calculated, isolated molecules, 298.15 K, ±0.5 kcal/mol)**

**CC(C)C(=O)CC1CC1**

ion formed	atom	proton affinity (kcal/mol)
CC(C)C(=[OH+])CC1CC1	O	207.6

**CC(C)C1CCCN1C(=O)Oc1cnon1**

ion formed	atom	proton affinity (kcal/mol)
CC(C)C1CCCN1C(=[OH+])Oc1cnon1	O	209.2
CC(C)C1CCCN1C(=O)Oc1cno[nH+]1	N	205.8
CC(C)C1CCCN1C(=O)Oc1c[nH+]on1	N	197.0

**C=CC(OC=N)SC**

ion formed	atom	proton affinity (kcal/mol)
C=CC(OC=[NH2+])SC	N	223.9
C=CC(OC=N)[SH+]C	S	203.9

**CC(C)(C)C1CCC(=O)C(Cl)C1**

ion formed	atom	proton affinity (kcal/mol)
CC(C)(C)C1CCC(=[OH+])C(Cl)C1	O	198.5